Conformers of O=S1(=O)CCC=C1C1CC1 (calculated, isolated molecules, atoms numbered as in the SMILES, hydrogens last, ±0.4 kJ/mol):

conformer	shape	energy above the lowest (kJ/mol)
1	C6-C7-C8-C9 92°	0.00
2	C6-C7-C8-C9 33°	4.31